Geometry (computed, isolated molecules, Å, at the energy minimum)

40
C15H21ClN2O
H -0.566 -0.216 -2.080
C -1.654 1.664 -0.609
H -0.344 1.635 1.079
C -1.513 -0.152 1.057
H 1.104 1.106 -0.727
C 1.422 -0.944 -2.361
H -3.360 -2.624 4.340
C -2.202 -1.059 3.189
H 1.609 -2.815 -0.033
H 1.652 0.421 1.516
C 0.539 0.269 -0.305
C 2.255 -2.150 -1.948
H -3.434 2.887 -0.475
C 0.208 -0.675 -1.465
H 3.303 -0.312 -0.292
Cl 3.845 -2.034 -2.797
H 3.315 -1.225 1.196
H -3.336 1.662 0.782
H -0.225 -1.606 -1.093
C -0.710 0.910 0.347
H -2.128 0.930 -1.262
H 1.811 -3.063 -2.339
H -0.181 2.201 -2.130
C 2.715 -1.008 0.312
C 2.485 -2.311 -0.452
H 1.106 -1.095 -3.392
C -0.802 0.798 3.197
N -0.192 1.586 3.789
H 2.065 -0.062 -2.365
H -0.349 3.378 -0.824
C 1.416 -0.356 0.784
C -2.815 -1.891 3.800
C -0.894 2.675 -1.457
C -2.748 2.366 0.192
N -1.505 -0.116 2.496
H 3.325 -2.991 -0.316
H 0.841 -1.121 1.319
H -2.315 3.102 0.871
H -1.593 3.249 -2.065
O -2.150 -1.015 0.521
SMILES: C#CN(C#N)C(=O)[C@H](C(C)C)[C@H]1CCC[C@H](Cl)CC1

40
C15H21ClN2O
H -0.808 1.381 1.213
C 0.294 1.719 -0.916
C -0.761 0.308 1.408
H -2.541 0.733 2.563
H 1.983 1.404 -2.930
H 0.407 6.208 -1.217
H 3.140 0.597 -1.861
Cl -1.471 -0.676 4.628
C -1.120 -2.724 1.099
N 1.207 2.749 -0.494
N 3.349 2.238 0.706
C -0.137 -1.901 0.264
H -0.855 -3.774 0.969
C -0.459 -0.416 0.089
C 0.909 4.051 -0.764
C -2.006 -1.273 3.012
C 1.184 -0.364 -1.947
C 2.328 0.432 -2.570
H -1.347 -0.320 -0.543
H -0.064 -2.361 -0.722
H -0.050 -2.129 2.863
H -0.739 -1.192 -2.567
H 1.559 0.299 0.053
H 0.061 0.165 2.117
H 1.583 -1.338 -1.658
H 0.854 -1.994 0.722
H -2.787 -0.383 1.243
C -2.089 -0.107 2.039
C 0.069 -0.579 -2.964
H 2.733 -0.104 -3.428
H -1.320 -3.281 3.186
H -3.008 -1.660 3.188
H -0.359 0.370 -3.283
O -0.712 2.055 -1.474
C 0.705 0.295 -0.629
H -2.136 -2.619 0.709
H 0.472 -1.083 -3.842
C 0.643 5.196 -1.006
C 2.360 2.481 0.153
C -1.072 -2.401 2.594
SMILES: C#CN(C#N)C(=O)[C@H](C(C)C)[C@H]1CCC[C@@H](Cl)CC1

40
C15H21ClN2O
H 1.195 0.931 0.925
H -1.407 0.487 1.871
H 3.179 1.313 -1.566
C 0.561 1.518 -1.028
H -3.594 0.660 0.540
H 1.657 -0.495 -2.616
H 3.546 1.248 0.164
C 0.656 3.870 -1.579
C -2.841 -0.106 0.349
C 0.428 4.748 -2.365
C -3.318 -1.390 1.022
C 1.935 -1.132 -1.777
N 1.990 3.472 1.495
C 2.179 -0.309 -0.518
C 1.494 3.200 0.484
Cl -3.189 -4.015 1.581
H -0.630 -0.814 -0.739
H 2.445 -0.990 0.293
H -1.411 -1.757 2.735
H -2.818 -0.249 -0.735
H 0.619 -2.331 0.563
H 2.847 -1.665 -2.045
C -1.473 0.418 0.781
H -2.048 -2.790 -0.042
H 4.260 0.077 -0.944
C -0.313 -0.424 0.231
C 0.926 0.454 -0.021
C 0.059 -1.597 1.144
C -1.097 -2.312 1.848
H -0.726 -3.272 2.203
C -2.330 -2.545 0.982
O 0.020 1.325 -2.080
C 3.356 0.642 -0.722
H 0.741 -1.238 1.922
N 0.915 2.871 -0.689
H -3.545 -1.195 2.073
H -1.390 1.443 0.410
H 1.145 -1.869 -1.643
H -4.249 -1.706 0.551
H 0.227 5.525 -3.059
SMILES: C#CN(C#N)C(=O)[C@H](C(C)C)[C@@H]1CCC[C@H](Cl)CC1

35
C13H13BClF2NO3S
C 0.654 -1.361 -0.125
C 0.960 -1.562 2.661
S -0.080 0.251 -2.311
H 2.532 -4.389 -2.091
C 0.106 -0.628 2.104
C -1.283 2.775 -0.655
C -0.055 -0.490 0.718
C -2.093 3.805 0.101
F -3.000 3.190 0.909
B 2.308 -3.428 -0.384
O 3.275 -4.104 0.307
C 1.657 -2.406 1.814
H -0.571 3.319 -1.276
C -2.152 1.799 -1.461
C -1.501 0.437 -1.225
O 2.009 -3.692 -1.692
H -1.920 0.487 0.859
C -1.031 0.548 0.221
H 1.067 -1.622 3.734
H -3.168 1.786 -1.068
H -0.188 -2.105 -1.946
C 1.510 -2.343 0.425
Cl -0.766 0.405 3.188
O 1.052 3.502 0.584
H 3.733 -4.785 -0.186
C 0.657 2.359 0.731
H 2.327 -3.141 2.236
H 1.235 1.593 1.259
H -2.196 2.066 -2.514
H -1.477 4.460 0.712
H 1.441 -1.507 -2.112
N -0.542 1.930 0.271
F -2.796 4.556 -0.787
C 0.489 -1.310 -1.629
H -2.192 -0.394 -1.370
SMILES: O=CN1[C@H](C(F)F)C[C@H]2SCc3c(B(O)O)ccc(Cl)c3[C@H]21

35
C13H13BClF2NO3S
H 0.252 1.959 -3.390
Cl -0.876 -3.120 -0.168
C 0.731 -0.083 2.751
F -0.972 -0.135 -5.322
H -0.691 -3.183 2.609
C 0.184 -1.297 3.179
C -0.329 -1.903 0.936
C 0.523 1.015 -1.432
F -0.131 -1.680 -4.022
C -1.062 0.240 -3.015
H 1.078 0.394 -3.422
C -0.320 -2.223 2.283
H 0.841 2.341 0.984
H 0.186 -1.529 4.234
H -1.897 0.928 -3.148
C 0.079 -0.379 -1.022
O 1.479 2.190 3.644
O -3.473 -0.210 -1.757
C -2.449 -0.461 -1.148
C 1.478 1.459 0.908
H -2.083 -1.312 -4.150
O 1.400 0.301 5.127
H -2.442 -0.753 -0.092
C 0.122 -0.667 0.457
N -1.217 -0.423 -1.717
S 2.138 1.388 -0.775
H 1.763 2.701 4.403
H 0.732 -1.104 -1.520
C -1.139 -0.773 -4.133
H 1.665 0.901 5.824
H -0.176 1.734 -0.991
B 1.247 0.866 3.891
C 0.737 0.214 1.370
C 0.295 0.974 -2.934
H 2.329 1.630 1.558
SMILES: O=CN1[C@H](C(F)F)C[C@@H]2SCc3c(B(O)O)ccc(Cl)c3[C@H]21

35
C13H13BClF2NO3S
H 0.322 0.945 -2.352
H 4.384 1.093 -0.130
B 2.017 -1.660 2.809
C -2.179 -0.243 -2.331
C 1.122 0.219 -0.529
O 3.221 -1.841 3.431
H 0.934 -2.660 4.121
C -3.515 0.902 -0.474
C -0.804 -0.806 -1.928
H -2.660 1.883 -2.110
H 3.192 -2.343 4.246
H -2.972 -0.970 -2.179
C -0.040 0.440 -1.455
S -0.857 -2.142 -0.702
C -2.395 1.024 -1.489
H -2.163 0.024 -3.387
C 2.047 -0.808 1.490
H -3.594 1.767 0.177
O -1.702 3.293 -0.029
Cl 2.603 1.866 -2.129
C 2.359 0.816 -0.767
H -1.137 -0.503 1.030
F -4.682 0.752 -1.157
C 0.972 -0.598 0.607
F -3.360 -0.209 0.293
C 3.271 -0.190 1.193
H -0.358 -1.983 1.577
C -0.850 2.454 -0.254
O 0.847 -2.162 3.308
C -0.373 -1.240 0.790
H 4.108 -0.346 1.857
H -0.298 -1.231 -2.792
N -1.105 1.260 -0.850
H 0.203 2.581 0.031
C 3.439 0.615 0.081
SMILES: O=CN1[C@H](C(F)F)C[C@@H]2SCc3c(B(O)O)ccc(Cl)c3[C@@H]21